Calculated electron affinities of radicals (isolated molecules, 298.15 K, ±0.02 eV)

radical: anion; electron affinity (eV)
[CH2]S(=O)C1NC1[N+](=O)[O-]: [CH2-]S(=O)C1NC1[N+](=O)[O-]; 2.623
CS(=O)[C]1NC1[N+](=O)[O-]: CS(=O)[C-]1NC1[N+](=O)[O-]; 2.637
CS(=O)C1[N]C1[N+](=O)[O-]: CS(=O)C1[N-]C1[N+](=O)[O-]; 3.073